Relaxed molecules, calculated positions (Å). Atoms in the order of the SMILES, hydrogens last

atom x y z
O1 -2.068 0.029 -1.528
N2 -1.424 -0.550 -0.682
C3 -0.020 -0.111 -0.589
C4 0.788 -1.219 0.063
O5 0.537 -1.327 1.460
B6 -0.003 1.308 0.192
O7 0.584 1.449 1.396
O8 -0.586 2.387 -0.379
H9 0.335 0.076 -1.608
H10 0.593 -2.174 -0.429
H11 1.849 -1.001 -0.036
H12 -0.366 -1.633 1.575
H13 0.803 0.588 1.774
H14 -1.020 2.180 -1.210

Bonds of each atom but hydrogen, with their lengths:
O1: N2 1.211
N2: O1 1.211, C3 1.474
C3: N2 1.474, C4 1.518, B6 1.620, H9 1.095
C4: C3 1.518, O5 1.423, H10 1.092, H11 1.088
O5: C4 1.423, H12 0.960
B6: C3 1.620, O7 1.347, O8 1.353
O7: B6 1.347, H13 0.965
O8: B6 1.353, H14 0.960

Double bond: O1=N2

SMILES: O=N[C@H](CO)B(O)O

---

atom x y z
C1 1.041 -2.051 2.356
O2 0.624 -1.892 1.007
C3 0.522 -0.568 0.561
O4 -0.350 0.198 1.324
C5 0.078 -0.720 -0.897
N6 -0.425 0.486 -1.511
C7 -1.673 0.938 -1.257
C8 -2.080 2.204 -1.958
O9 -2.429 0.353 -0.485
C10 1.870 0.148 0.688
F11 2.863 -0.629 0.195
F12 1.861 1.289 -0.052
H13 0.489 -1.383 3.014
H14 2.114 -1.881 2.461
H15 0.823 -3.080 2.619
H16 -1.242 0.104 0.951
H17 0.913 -1.099 -1.482
H18 -0.712 -1.467 -0.899
H19 0.209 1.077 -2.016
H20 -1.396 2.488 -2.753
H21 -2.125 3.003 -1.220
H22 -3.079 2.067 -2.363
H23 2.101 0.415 1.717

Bonds of each atom but hydrogen, with their lengths:
C1: O2 1.421, H13 1.088, H14 1.091, H15 1.084
O2: C1 1.421, C3 1.401
C3: O2 1.401, O4 1.389, C5 1.532, C10 1.532
O4: C3 1.389, H16 0.971
C5: C3 1.532, N6 1.444, H17 1.088, H18 1.087
N6: C5 1.444, C7 1.351, H19 1.003
C7: N6 1.351, C8 1.503, O9 1.229
C8: C7 1.503, H20 1.087, H21 1.089, H22 1.087
O9: C7 1.229
C10: C3 1.532, F11 1.354, F12 1.360, H23 1.088
F11: C10 1.354
F12: C10 1.360

Double bond: C7=O9

SMILES: CO[C@](O)(CNC(C)=O)C(F)F